Conformers (computed, gas phase, atoms numbered as in the SMILES, hydrogens last, from a machine-learned potential, ±0.1 kcal/mol):

**CC(=O)C[C@H](O)/C=C\C(=O)[SiH3]**

conformer,shape,energy above the lowest (kcal/mol)
1,C1-C2-C4-C5 -166°; C2-C4-C5-O6 -64°; C4-C5-O6-H18 62°; C4-C5-C7-C8 -82°; C7-C8-C9-O10 16°; hydrogen bond O6-H···O3 2.05 Å,0.00
2,C1-C2-C4-C5 -164°; C2-C4-C5-O6 -64°; C4-C5-O6-H18 61°; C4-C5-C7-C8 -81°; C7-C8-C9-O10 15°; hydrogen bond O6-H···O3 2.04 Å,0.02
3,C1-C2-C4-C5 -165°; C2-C4-C5-O6 -64°; C4-C5-O6-H18 62°; C4-C5-C7-C8 -82°; C7-C8-C9-O10 16°; hydrogen bond O6-H···O3 2.05 Å,0.07
4,C1-C2-C4-C5 172°; C2-C4-C5-O6 61°; C4-C5-O6-H18 -58°; C4-C5-C7-C8 -82°; C7-C8-C9-O10 16°; hydrogen bond O6-H···O3 2.08 Å,0.81
5,C1-C2-C4-C5 179°; C2-C4-C5-O6 -175°; C4-C5-O6-H18 168°; C4-C5-C7-C8 -171°; C7-C8-C9-O10 -22°; hydrogen bond O6-H···O10 1.95 Å,1.95

**O=C(O)[C@H]1CN(CO)CCO1**

conformer,shape,energy above the lowest (kcal/mol)
1,O1-C2-O3-H12 -179°; O1-C2-C4-C5 54°; C5-N6-C7-O8 -169°; N6-C7-O8-H18 58°; C2 on C4 equatorial; C7 on N6 equatorial; hydrogen bond O3-H···O11 1.90 Å,0.00
2,O1-C2-O3-H12 -179°; O1-C2-C4-C5 56°; C5-N6-C7-O8 -67°; N6-C7-O8-H18 -56°; C2 on C4 equatorial; C7 on N6 equatorial; hydrogen bond O3-H···O11 1.90 Å,0.49
3,O1-C2-O3-H12 0°; O1-C2-C4-C5 -126°; C5-N6-C7-O8 68°; N6-C7-O8-H18 54°; C2 on C4 axial; C7 on N6 equatorial,1.44
4,O1-C2-O3-H12 0°; O1-C2-C4-C5 45°; C5-N6-C7-O8 -65°; N6-C7-O8-H18 80°; C2 on C4 axial; C7 on N6 equatorial,1.97
5,O1-C2-O3-H12 0°; O1-C2-C4-C5 -114°; C5-N6-C7-O8 60°; N6-C7-O8-H18 76°; C2 on C4 equatorial; C7 on N6 equatorial,2.56

**O=[N+]([O-])c1ccc(CC[C@H](Cl)CO)cc1**

conformer,shape,energy above the lowest (kcal/mol)
1,O1-N2-C4-C5 1°; C6-C7-C8-C9 -76°; C7-C8-C9-C10 -58°; C8-C9-C10-Cl11 -61°; C9-C10-C12-O13 58°,0.00
2,O1-N2-C4-C5 180°; C6-C7-C8-C9 -84°; C7-C8-C9-C10 -180°; C8-C9-C10-Cl11 -64°; C9-C10-C12-O13 -176°,0.75
3,O1-N2-C4-C5 1°; C6-C7-C8-C9 104°; C7-C8-C9-C10 -59°; C8-C9-C10-Cl11 -64°; C9-C10-C12-O13 -62°,1.11
4,O1-N2-C4-C5 180°; C6-C7-C8-C9 -113°; C7-C8-C9-C10 58°; C8-C9-C10-Cl11 -174°; C9-C10-C12-O13 -178°,1.67
5,O1-N2-C4-C5 0°; C6-C7-C8-C9 87°; C7-C8-C9-C10 -178°; C8-C9-C10-Cl11 65°; C9-C10-C12-O13 -172°,1.68

**CCS(=O)(=O)c1c(N)nnc(C(C)=O)c1C(C)(C)C**

conformer,shape,energy above the lowest (kcal/mol)
1,C1-C2-S3-O4 180°; C2-S3-C6-C7 -63°; C6-C7-N8-H25 -30°; N10-C11-C12-C13 -49°; C11-C15-C16-C17 -21°; hydrogen bond N8-H···O4 2.01 Å,0.00
2,C1-C2-S3-O4 62°; C2-S3-C6-C7 -62°; C6-C7-N8-H25 -30°; N10-C11-C12-C13 -48°; C11-C15-C16-C17 -135°; hydrogen bond N8-H···O4 2.03 Å,0.78
3,C1-C2-S3-O4 61°; C2-S3-C6-C7 -76°; C6-C7-N8-H25 -41°; N10-C11-C12-C13 48°; C11-C15-C16-C17 22°; hydrogen bond N8-H···O4 1.93 Å,1.56

**CC(C)c1nc(Cc2ccccc2)c[nH]1**

conformer,shape,energy above the lowest (kcal/mol)
1,C1-C2-C4-N5 -61°; N5-C6-C7-C8 -75°; C6-C7-C8-C9 63°,0.00
2,C1-C2-C4-N5 158°; N5-C6-C7-C8 -76°; C6-C7-C8-C9 -117°,0.33
3,C1-C2-C4-N5 -179°; N5-C6-C7-C8 68°; C6-C7-C8-C9 94°,0.48
4,C1-C2-C4-N5 -55°; N5-C6-C7-C8 67°; C6-C7-C8-C9 50°,0.49
5,C1-C2-C4-N5 -83°; N5-C6-C7-C8 65°; C6-C7-C8-C9 36°,0.55

**C#C[C@H]1N[C@H]1CC**

conformer,shape,energy above the lowest (kcal/mol)
1,N4-C5-C6-C7 159°,0.00
2,N4-C5-C6-C7 -77°,0.40